**Conformers (computed, gas phase, atoms numbered as in the SMILES, hydrogens last, ±0.4 kJ/mol)**

**C=C/C=C/[C@H](O)CC#N**

conformer	shape	energy above the lowest (kJ/mol)
1	C1-C2-C3-C4 179°; C3-C4-C5-O6 -126°; C4-C5-O6-H16 51°; C4-C5-C7-C8 -66°	0.0
2	C1-C2-C3-C4 -180°; C3-C4-C5-O6 2°; C4-C5-O6-H16 175°; C4-C5-C7-C8 -179°	0.5
3	C1-C2-C3-C4 180°; C3-C4-C5-O6 -119°; C4-C5-O6-H16 44°; C4-C5-C7-C8 54°	1.2
4	C1-C2-C3-C4 180°; C3-C4-C5-O6 -129°; C4-C5-O6-H16 179°; C4-C5-C7-C8 177°	1.8
5	C1-C2-C3-C4 179°; C3-C4-C5-O6 127°; C4-C5-O6-H16 -55°; C4-C5-C7-C8 66°	3.2

**C=C/C=C\[C@H](O)CC#N**

conformer	shape	energy above the lowest (kJ/mol)
1	C1-C2-C3-C4 -177°; C3-C4-C5-O6 -154°; C4-C5-O6-H16 176°; C4-C5-C7-C8 176°	0.0
2	C1-C2-C3-C4 179°; C3-C4-C5-O6 -131°; C4-C5-O6-H16 51°; C4-C5-C7-C8 -68°	0.0
3	C1-C2-C3-C4 -179°; C3-C4-C5-O6 -119°; C4-C5-O6-H16 44°; C4-C5-C7-C8 54°	2.0
4	C1-C2-C3-C4 180°; C3-C4-C5-O6 36°; C4-C5-O6-H16 49°; C4-C5-C7-C8 -61°	5.9
5	C1-C2-C3-C4 -176°; C3-C4-C5-O6 28°; C4-C5-O6-H16 45°; C4-C5-C7-C8 62°	8.2

**CC(=O)NCSC(=O)CC(F)(F)F**

conformer	shape	energy above the lowest (kJ/mol)
1	C1-C2-N4-C5 -174°; C2-N4-C5-S6 84°; N4-C5-S6-C7 68°; C5-S6-C7-O8 -1°; S6-C7-C9-C10 113°	0.0
2	C1-C2-N4-C5 175°; C2-N4-C5-S6 -84°; N4-C5-S6-C7 -68°; C5-S6-C7-O8 0°; S6-C7-C9-C10 -106°	0.4
3	C1-C2-N4-C5 -173°; C2-N4-C5-S6 84°; N4-C5-S6-C7 68°; C5-S6-C7-O8 -3°; S6-C7-C9-C10 -107°	0.6
4	C1-C2-N4-C5 175°; C2-N4-C5-S6 -84°; N4-C5-S6-C7 -69°; C5-S6-C7-O8 3°; S6-C7-C9-C10 -171°	1.2
5	C1-C2-N4-C5 -16°; C2-N4-C5-S6 -77°; N4-C5-S6-C7 -69°; C5-S6-C7-O8 -2°; S6-C7-C9-C10 166°	16.4

**O=C(O)C[C@H](O)/C=C\c1ccc([N+](=O)[O-])cc1**

conformer	shape	energy above the lowest (kJ/mol)
1	O1-C2-O3-H18 1°; O1-C2-C4-C5 15°; C2-C4-C5-O6 -62°; C4-C5-O6-H22 58°; C4-C5-C7-C8 -142°; hydrogen bond O6-H···O1 2.04 Å	0.0
2	O1-C2-O3-H18 -1°; O1-C2-C4-C5 -13°; C2-C4-C5-O6 60°; C4-C5-O6-H22 -62°; C4-C5-C7-C8 -144°; hydrogen bond O6-H···O1 2.09 Å	0.8
3	O1-C2-O3-H18 1°; O1-C2-C4-C5 20°; C2-C4-C5-O6 -171°; C4-C5-O6-H22 -175°; C4-C5-C7-C8 -135°	6.9
4	O1-C2-O3-H18 1°; O1-C2-C4-C5 14°; C2-C4-C5-O6 -170°; C4-C5-O6-H22 -172°; C4-C5-C7-C8 -119°	12.6